Bond lengths and angles of NC[C@H]1C[C@H](S)[C@@H]([N+](=O)[O-])C[C@@H]1NCc1c[nH]nn1, calculated (isolated molecules, atoms numbered as in the SMILES, hydrogens last)

bond: length (Å)
N1-C2: 1.463
C2-C3: 1.529
C3-C4: 1.540
C4-C5: 1.527
C5-S6: 1.819
C5-C7: 1.527
C7-N8: 1.519
N8=O9: 1.223
N8-O10: 1.220
C7-C11: 1.529
C11-C12: 1.521
C12-N13: 1.456
N13-C14: 1.464
C14-C15: 1.498
C15:C16: 1.372
C16:N17: 1.350
N17:N18: 1.336
N18:N19: 1.303
C12-C3: 1.535
N19:C15: 1.366

angle: value (degrees)
N1-C2-C3: 112.3
C2-C3-C4: 109.9
C2-C3-C12: 111.5
C4-C3-C12: 110.5
C3-C4-C5: 111.3
C4-C5-S6: 113.6
C4-C5-C7: 110.2
S6-C5-C7: 107.4
C5-C7-N8: 111.4
C5-C7-C11: 111.8
N8-C7-C11: 107.0
C7-N8-O9: 115.6
C7-N8-O10: 119.8
O9-N8-O10: 124.6